Calculated conformers of CC(=O)OCC(=O)c1cccc(C2CC2)c1 (gas phase, atoms numbered as in the SMILES, hydrogens last, machine-learned potential, ±0.1 kcal/mol):

| conformer | shape | ΔE (kcal/mol) |
| --- | --- | --- |
| 1 | C1-C2-O4-C5 -171°; C2-O4-C5-C6 74°; O4-C5-C6-O7 -1°; C5-C6-C8-C9 -2°; C11-C12-C13-C14 -36° | 0.00 |
| 2 | C1-C2-O4-C5 171°; C2-O4-C5-C6 -75°; O4-C5-C6-O7 1°; C5-C6-C8-C9 -179°; C11-C12-C13-C14 -145° | 0.16 |
| 3 | C1-C2-O4-C5 172°; C2-O4-C5-C6 -75°; O4-C5-C6-O7 1°; C5-C6-C8-C9 -179°; C11-C12-C13-C14 59° | 0.99 |
| 4 | C1-C2-O4-C5 172°; C2-O4-C5-C6 -74°; O4-C5-C6-O7 0°; C5-C6-C8-C9 3°; C11-C12-C13-C14 -133° | 1.03 |
| 5 | C1-C2-O4-C5 -172°; C2-O4-C5-C6 75°; O4-C5-C6-O7 -1°; C5-C6-C8-C9 -179°; C11-C12-C13-C14 58° | 1.03 |